Effects of one substituent (computed, gas phase, 298.15 K, ±2 kJ/mol):

Bond dissociation enthalpy

{"substituent": "methylthio", "molecule": "CSCC(=O)NCS(C)(=O)=O", "product": "CSCC(=O)[N]CS(C)(=O)=O + [H]", "bond_dissociation_enthalpy_kj_per_mol": 455}
{"substituent": "diazomethyl", "molecule": "CS(=O)(=O)CNC(=O)CC=[N+]=[N-]", "product": "CS(=O)(=O)C[N]C(=O)CC=[N+]=[N-] + [H]", "bond_dissociation_enthalpy_kj_per_mol": 463}
{"substituent": "methylsulfonyl", "molecule": "CS(=O)(=O)CNC(=O)CS(C)(=O)=O", "product": "CS(=O)(=O)C[N]C(=O)CS(C)(=O)=O + [H]", "bond_dissociation_enthalpy_kj_per_mol": 463}
{"substituent": "phenyl", "molecule": "CS(=O)(=O)CNC(=O)Cc1ccccc1", "product": "CS(=O)(=O)C[N]C(=O)Cc1ccccc1 + [H]", "bond_dissociation_enthalpy_kj_per_mol": 464}
{"substituent": "isopropyl", "molecule": "CC(C)CC(=O)NCS(C)(=O)=O", "product": "CC(C)CC(=O)[N]CS(C)(=O)=O + [H]", "bond_dissociation_enthalpy_kj_per_mol": 464}
{"substituent": "hydroxy", "molecule": "CS(=O)(=O)CNC(=O)CO", "product": "CS(=O)(=O)C[N]C(=O)CO + [H]", "bond_dissociation_enthalpy_kj_per_mol": 465}
{"substituent": "carboxy", "molecule": "CS(=O)(=O)CNC(=O)CC(=O)O", "product": "CS(=O)(=O)C[N]C(=O)CC(=O)O + [H]", "bond_dissociation_enthalpy_kj_per_mol": 465}
{"substituent": "vinyl", "molecule": "C=CCC(=O)NCS(C)(=O)=O", "product": "C=CCC(=O)[N]CS(C)(=O)=O + [H]", "bond_dissociation_enthalpy_kj_per_mol": 465}
{"substituent": "benzyl", "molecule": "CS(=O)(=O)CNC(=O)CCc1ccccc1", "product": "CS(=O)(=O)C[N]C(=O)CCc1ccccc1 + [H]", "bond_dissociation_enthalpy_kj_per_mol": 465}
{"substituent": "trifluoromethyl", "molecule": "CS(=O)(=O)CNC(=O)CC(F)(F)F", "product": "CS(=O)(=O)C[N]C(=O)CC(F)(F)F + [H]", "bond_dissociation_enthalpy_kj_per_mol": 466}
{"substituent": "acetyl", "molecule": "CC(=O)CC(=O)NCS(C)(=O)=O", "product": "CC(=O)CC(=O)[N]CS(C)(=O)=O + [H]", "bond_dissociation_enthalpy_kj_per_mol": 467}
{"substituent": "formyl", "molecule": "CS(=O)(=O)CNC(=O)CC=O", "product": "CS(=O)(=O)C[N]C(=O)CC=O + [H]", "bond_dissociation_enthalpy_kj_per_mol": 467}
{"substituent": "nitroamino", "molecule": "CS(=O)(=O)CNC(=O)CN[N+](=O)[O-]", "product": "CS(=O)(=O)C[N]C(=O)CN[N+](=O)[O-] + [H]", "bond_dissociation_enthalpy_kj_per_mol": 469}
{"substituent": "methoxycarbonyl", "molecule": "COC(=O)CC(=O)NCS(C)(=O)=O", "product": "COC(=O)CC(=O)[N]CS(C)(=O)=O + [H]", "bond_dissociation_enthalpy_kj_per_mol": 469}
{"substituent": "hydroxymethyl", "molecule": "CS(=O)(=O)CNC(=O)CCO", "product": "CS(=O)(=O)C[N]C(=O)CCO + [H]", "bond_dissociation_enthalpy_kj_per_mol": 470}
{"substituent": "acetamido", "molecule": "CC(=O)NCC(=O)NCS(C)(=O)=O", "product": "CC(=O)NCC(=O)[N]CS(C)(=O)=O + [H]", "bond_dissociation_enthalpy_kj_per_mol": 471}
{"substituent": "bromo", "molecule": "CS(=O)(=O)CNC(=O)CBr", "product": "CS(=O)(=O)C[N]C(=O)CBr + [H]", "bond_dissociation_enthalpy_kj_per_mol": 471}
{"substituent": "amino", "molecule": "CS(=O)(=O)CNC(=O)CN", "product": "CS(=O)(=O)C[N]C(=O)CN + [H]", "bond_dissociation_enthalpy_kj_per_mol": 471}
{"substituent": "dimethylamino", "molecule": "CN(C)CC(=O)NCS(C)(=O)=O", "product": "CN(C)CC(=O)[N]CS(C)(=O)=O + [H]", "bond_dissociation_enthalpy_kj_per_mol": 477}
{"substituent": "fluoro", "molecule": "CS(=O)(=O)CNC(=O)CF", "product": "CS(=O)(=O)C[N]C(=O)CF + [H]", "bond_dissociation_enthalpy_kj_per_mol": 477}

Deprotonation enthalpy

{"substituent": "methylsulfonyl", "molecule": "CCN1CC(S(C)(=O)=O)CC1=O", "product": "CCN1CC(S(C)(=O)=O)[CH-]C1=O", "deprotonation_enthalpy_kj_per_mol": 1480}
{"substituent": "cyano", "molecule": "CCN1CC(C#N)CC1=O", "product": "CCN1CC(C#N)[CH-]C1=O", "deprotonation_enthalpy_kj_per_mol": 1514}
{"substituent": "fluoro", "molecule": "CCN1CC(F)CC1=O", "product": "CCN1CC(F)[CH-]C1=O", "deprotonation_enthalpy_kj_per_mol": 1514}
{"substituent": "carbamoyl", "molecule": "CCN1CC(C(N)=O)CC1=O", "product": "CCN1CC(C(N)=O)[CH-]C1=O", "deprotonation_enthalpy_kj_per_mol": 1516}
{"substituent": "methylthio", "molecule": "CCN1CC(SC)CC1=O", "product": "CCN1CC(SC)[CH-]C1=O", "deprotonation_enthalpy_kj_per_mol": 1521}
{"substituent": "acetamido", "molecule": "CCN1CC(NC(C)=O)CC1=O", "product": "CCN1CC(NC(C)=O)[CH-]C1=O", "deprotonation_enthalpy_kj_per_mol": 1526}
{"substituent": "mercapto", "molecule": "CCN1CC(S)CC1=O", "product": "CCN1CC(S)[CH-]C1=O", "deprotonation_enthalpy_kj_per_mol": 1526}
{"substituent": "hydroxy", "molecule": "CCN1CC(O)CC1=O", "product": "CCN1CC(O)[CH-]C1=O", "deprotonation_enthalpy_kj_per_mol": 1529}
{"substituent": "methoxy", "molecule": "CCN1CC(OC)CC1=O", "product": "CCN1CC(OC)[CH-]C1=O", "deprotonation_enthalpy_kj_per_mol": 1532}
{"substituent": "hydroxymethyl", "molecule": "CCN1CC(CO)CC1=O", "product": "CCN1CC(CO)[CH-]C1=O", "deprotonation_enthalpy_kj_per_mol": 1539}
{"substituent": "phenyl", "molecule": "CCN1CC(c2ccccc2)CC1=O", "product": "CCN1CC(c2ccccc2)[CH-]C1=O", "deprotonation_enthalpy_kj_per_mol": 1545}
{"substituent": "ethynyl", "molecule": "C#CC1CC(=O)N(CC)C1", "product": "C#CC1[CH-]C(=O)N(CC)C1", "deprotonation_enthalpy_kj_per_mol": 1547}
{"substituent": "amino", "molecule": "CCN1CC(N)CC1=O", "product": "CCN1CC(N)[CH-]C1=O", "deprotonation_enthalpy_kj_per_mol": 1549}
{"substituent": "dimethylamino", "molecule": "CCN1CC(N(C)C)CC1=O", "product": "CCN1CC(N(C)C)[CH-]C1=O", "deprotonation_enthalpy_kj_per_mol": 1558}
{"substituent": "tert-butyl", "molecule": "CCN1CC(C(C)(C)C)CC1=O", "product": "CCN1CC(C(C)(C)C)[CH-]C1=O", "deprotonation_enthalpy_kj_per_mol": 1558}
{"substituent": "vinyl", "molecule": "C=CC1CC(=O)N(CC)C1", "product": "C=CC1[CH-]C(=O)N(CC)C1", "deprotonation_enthalpy_kj_per_mol": 1559}
{"substituent": "aminomethyl", "molecule": "CCN1CC(CN)CC1=O", "product": "CCN1CC(CN)[CH-]C1=O", "deprotonation_enthalpy_kj_per_mol": 1559}
{"substituent": "ethyl", "molecule": "CCC1CC(=O)N(CC)C1", "product": "CCC1[CH-]C(=O)N(CC)C1", "deprotonation_enthalpy_kj_per_mol": 1565}
{"substituent": "methyl", "molecule": "CCN1CC(C)CC1=O", "product": "CCN1CC(C)[CH-]C1=O", "deprotonation_enthalpy_kj_per_mol": 1565}
{"substituent": "isopropyl", "molecule": "CCN1CC(C(C)C)CC1=O", "product": "CCN1CC(C(C)C)[CH-]C1=O", "deprotonation_enthalpy_kj_per_mol": 1566}

{"substituent": "nitro", "molecule": "CN(C)c1nc([N+](=O)[O-])c[nH]1", "product": "CN(C)c1nc([N+](=O)[O-])c[n-]1", "deprotonation_enthalpy_kj_per_mol": 1367}
{"substituent": "carboxy", "molecule": "CN(C)c1nc(C(=O)O)c[nH]1", "product": "CN(C)c1nc(C(=O)O)c[n-]1", "deprotonation_enthalpy_kj_per_mol": 1382}
{"substituent": "formyl", "molecule": "CN(C)c1nc(C=O)c[nH]1", "product": "CN(C)c1nc(C=O)c[n-]1", "deprotonation_enthalpy_kj_per_mol": 1396}
{"substituent": "trifluoromethyl", "molecule": "CN(C)c1nc(C(F)(F)F)c[nH]1", "product": "CN(C)c1nc(C(F)(F)F)c[n-]1", "deprotonation_enthalpy_kj_per_mol": 1403}
{"substituent": "acetyl", "molecule": "CC(=O)c1c[nH]c(N(C)C)n1", "product": "CC(=O)c1c[n-]c(N(C)C)n1", "deprotonation_enthalpy_kj_per_mol": 1404}
{"substituent": "carbamoyl", "molecule": "CN(C)c1nc(C(N)=O)c[nH]1", "product": "CN(C)c1nc(C(N)=O)c[n-]1", "deprotonation_enthalpy_kj_per_mol": 1411}
{"substituent": "bromo", "molecule": "CN(C)c1nc(Br)c[nH]1", "product": "CN(C)c1nc(Br)c[n-]1", "deprotonation_enthalpy_kj_per_mol": 1418}
{"substituent": "ethynyl", "molecule": "C#Cc1c[nH]c(N(C)C)n1", "product": "C#Cc1c[n-]c(N(C)C)n1", "deprotonation_enthalpy_kj_per_mol": 1421}
{"substituent": "acetoxy", "molecule": "CC(=O)Oc1c[nH]c(N(C)C)n1", "product": "CC(=O)Oc1c[n-]c(N(C)C)n1", "deprotonation_enthalpy_kj_per_mol": 1423}
{"substituent": "mercapto", "molecule": "CN(C)c1nc(S)c[nH]1", "product": "CN(C)c1nc(S)c[n-]1", "deprotonation_enthalpy_kj_per_mol": 1426}
{"substituent": "acetamido", "molecule": "CC(=O)Nc1c[nH]c(N(C)C)n1", "product": "CC(=O)Nc1c[n-]c(N(C)C)n1", "deprotonation_enthalpy_kj_per_mol": 1427}
{"substituent": "fluoro", "molecule": "CN(C)c1nc(F)c[nH]1", "product": "CN(C)c1nc(F)c[n-]1", "deprotonation_enthalpy_kj_per_mol": 1436}
{"substituent": "vinyl", "molecule": "C=Cc1c[nH]c(N(C)C)n1", "product": "C=Cc1c[n-]c(N(C)C)n1", "deprotonation_enthalpy_kj_per_mol": 1436}
{"substituent": "benzyl", "molecule": "CN(C)c1nc(Cc2ccccc2)c[nH]1", "product": "CN(C)c1nc(Cc2ccccc2)c[n-]1", "deprotonation_enthalpy_kj_per_mol": 1446}
{"substituent": "tert-butyl", "molecule": "CN(C)c1nc(C(C)(C)C)c[nH]1", "product": "CN(C)c1nc(C(C)(C)C)c[n-]1", "deprotonation_enthalpy_kj_per_mol": 1454}
{"substituent": "hydroxy", "molecule": "CN(C)c1nc(O)c[nH]1", "product": "CN(C)c1nc(O)c[n-]1", "deprotonation_enthalpy_kj_per_mol": 1455}
{"substituent": "cyclopropyl", "molecule": "CN(C)c1nc(C2CC2)c[nH]1", "product": "CN(C)c1nc(C2CC2)c[n-]1", "deprotonation_enthalpy_kj_per_mol": 1456}
{"substituent": "methoxy", "molecule": "COc1c[nH]c(N(C)C)n1", "product": "COc1c[n-]c(N(C)C)n1", "deprotonation_enthalpy_kj_per_mol": 1456}
{"substituent": "H", "molecule": "CN(C)c1ncc[nH]1", "product": "CN(C)c1ncc[n-]1", "deprotonation_enthalpy_kj_per_mol": 1458}
{"substituent": "dimethylamino", "molecule": "CN(C)c1c[nH]c(N(C)C)n1", "product": "CN(C)c1c[n-]c(N(C)C)n1", "deprotonation_enthalpy_kj_per_mol": 1459}